**Reaction enthalpies from bond strengths, calculated (gas phase, 298.15 K, bond dissociation enthalpies in kJ/mol, from a machine-learned potential, ±2 kJ/mol)**

CC(=O)C1CC(=O)N(C2CC2)C1 + ClCl -> ClC1CC1 + CC(=O)C1CC(=O)N(Cl)C1; broken C-N in CC(=O)C1CC(=O)N(C2CC2)C1 429.6, Cl-Cl in ClCl 242.0; formed C-Cl in ClC1CC1 383.8, N-Cl in CC(=O)C1CC(=O)N(Cl)C1 264.3; ΔH 671.6 - 648.1 = 23.5 kJ/mol

CC(=O)C1CC(=O)N(N)C1 + S -> CS + NN1CC(C=O)CC1=O; broken C-C in CC(=O)C1CC(=O)N(N)C1 355.7, S-H in S 380.5; formed C-S in CS 311.1, C-H in NN1CC(C=O)CC1=O 376.4; ΔH 736.2 - 687.5 = 48.7 kJ/mol